## Computed heats of reaction (gas phase, 298.15 K, ±3 kJ/mol)

reaction	type	heat of reaction (kJ/mol)
CSCOC(=O)C(N)c1ccccc1 + C → CC(N)c1ccccc1 + CSCOC=O	exchange of groups with methane	40.3
CSCOC(=O)C(N)c1ccccc1 + C → CSCOC(C)=O + NCc1ccccc1	exchange of groups with methane	21.3
N#CC(N)C(=O)OCBr + ClCl → N#CC(N)(Cl)C(=O)OCBr + Cl	chlorination of a saturated carbon	-112.3
N#CC(N)C(=O)OCBr + C → C#N + CC(N)C(=O)OCBr	exchange of groups with methane	4.9
N#CC(N)C(=O)OCC(N)=O + O → N + N#CC(N)C(=O)OCC(=O)O	hydrolysis of the C(=O)-N bond	12.9
N#CC(N)C(=O)OCC(N)=O + ClCl → N#CC(N)(Cl)C(=O)OCC(N)=O + Cl	chlorination of a saturated carbon	-113.0
N#CC(N)C(=O)OCC1CC1 + C → CC#N + NCC(=O)OCC1CC1	exchange of groups with methane	-10.4
N#CC(N)C(=O)OCC1CC1 + ClCl → N#CC(N)C(=O)OC(Cl)C1CC1 + Cl	chlorination of a saturated carbon	-122.3
N#CC(N)C(=O)OCC=O + C#N → N#CC(O)COC(=O)C(N)C#N	addition of hydrogen cyanide to the carbonyl group	-56.9
N#CC(N)C(=O)OCC=O + [H][H] → N#CC(N)C(=O)OCCO	hydrogenation of the C=O bond	-85.1
N#CC(N)C(=O)OCCO + C → CCOC(=O)C(N)C#N + CO	exchange of groups with methane	21.9
N#CC(N)C(=O)OCCO → N#CC(N)C(=O)OCC=O + [H][H]	loss of hydrogen from the alcohol	85.1
N#CC(N)C(=O)OCN + O → NCOC(=O)C(N)C(N)=O	addition of water to the C≡N bond	-95.2
N#CC(N)C(=O)OCN + ClCl → N#CC(N)C(=O)OC(N)Cl + Cl	chlorination of a saturated carbon	-117.4
N#CC(N)C(=O)OCS + O → N#CC(N)C(=O)O + OCS	hydrolysis of the C(=O)-O bond	14.7
N#CC(N)C(=O)OCS + ClCl → N#CC(N)C(=O)OC(S)Cl + Cl	chlorination of a saturated carbon	-100.7
N#CC(N)C(=O)OCc1ccccc1 + ClCl → N#CC(N)C(=O)OCc1ccc(Cl)cc1 + Cl	chlorination of the aromatic ring	-120.9
N#CC(N)C(=O)OCc1ccccc1 + ClCl → N#CC(N)C(=O)OC(Cl)c1ccccc1 + Cl	chlorination of a saturated carbon	-117.1
N#CCOC(=O)C(N)Br + N → N#CCOC(=O)C(N)N + Br	exchange of bromine for amino	13.5
N#CCOC(=O)C(N)Br + C → C#N + CCOC(=O)C(N)Br	exchange of groups with methane	4.1
N#CCOC(=O)C(N)C#N + C → CC(=O)OCC#N + N#CCN	exchange of groups with methane	-9.5
N#CCOC(=O)C(N)C#N + C → C#N + CCOC(=O)C(N)C#N	exchange of groups with methane	1.6
N#CCOC(=O)C(N)C(=O)O + C → C#N + CCOC(=O)C(N)C(=O)O	exchange of groups with methane	5.8
N#CCOC(=O)C(N)C(=O)O + O → N#CCO + NC(C(=O)O)C(=O)O	hydrolysis of the C(=O)-O bond	-2.6